Conformers, calculated (gas phase, atoms numbered as in the SMILES, hydrogens last, from a machine-learned potential, ±0.4 kJ/mol):

CC[C@@H]1OC[C@@H]2CC[C@@H](Cl)[C@]2(NCc2nnco2)O1:

conformer: shape | relative energy (kJ/mol)
- 1: C1-C2-C3-O4 -177°; C9-C11-N12-C13 -62°; C11-N12-C13-C14 77°; N12-C13-C14-N15 -108°; C2 on C3 equatorial; C7 on C6 axial; C9 on C11 equatorial; N12 on C11 axial | 0.0
- 2: C1-C2-C3-O4 -65°; C9-C11-N12-C13 -51°; C11-N12-C13-C14 -72°; N12-C13-C14-N15 -64°; C2 on C3 equatorial; C7 on C6 axial; C9 on C11 equatorial; N12 on C11 axial | 4.1
- 3: C1-C2-C3-O4 60°; C9-C11-N12-C13 -54°; C11-N12-C13-C14 -162°; N12-C13-C14-N15 -110°; C2 on C3 equatorial; C7 on C6 axial; C9 on C11 equatorial; N12 on C11 axial | 4.7
- 4: C1-C2-C3-O4 -177°; C9-C11-N12-C13 -38°; C11-N12-C13-C14 -70°; N12-C13-C14-N15 118°; C2 on C3 equatorial; C7 on C6 axial; C9 on C11 equatorial; N12 on C11 axial | 6.0
- 5: C1-C2-C3-O4 60°; C9-C11-N12-C13 -62°; C11-N12-C13-C14 85°; N12-C13-C14-N15 82°; C2 on C3 equatorial; C7 on C6 axial; C9 on C11 equatorial; N12 on C11 axial | 6.1

CC[C@@H]1OC[C@@H]2CC[C@H](Cl)[C@]2(NCc2nnco2)O1:

- 1: C1-C2-C3-O4 60°; C9-C11-N12-C13 -60°; C11-N12-C13-C14 88°; N12-C13-C14-N15 14°; C2 on C3 equatorial; C7 on C6 axial; C9 on C11 equatorial; N12 on C11 axial | 0.0
- 2: C1-C2-C3-O4 -64°; C9-C11-N12-C13 -64°; C11-N12-C13-C14 -154°; N12-C13-C14-N15 -107°; C2 on C3 equatorial; C7 on C6 axial; C9 on C11 equatorial; N12 on C11 axial | 9.6
- 3: C1-C2-C3-O4 -64°; C9-C11-N12-C13 -74°; C11-N12-C13-C14 153°; N12-C13-C14-N15 -14°; C2 on C3 equatorial; C7 on C6 axial; C9 on C11 equatorial; N12 on C11 axial | 11.6
- 4: C1-C2-C3-O4 60°; C9-C11-N12-C13 -65°; C11-N12-C13-C14 86°; N12-C13-C14-N15 -168°; C2 on C3 equatorial; C7 on C6 axial; C9 on C11 equatorial; N12 on C11 axial | 15.0
- 5: C1-C2-C3-O4 -177°; C9-C11-N12-C13 -60°; C11-N12-C13-C14 -70°; N12-C13-C14-N15 -59° | 17.2

COc1ccc(Br)nc1:

conformer: shape; relative energy (kJ/mol)
- 1: C1-O2-C3-C4 -178°; 0.0
- 2: C1-O2-C3-C4 0°; 1.2

COc1ccc(/C=C/C(=O)O)cc1:

conformer: shape | relative energy (kJ/mol)
- 1: C1-O2-C3-C4 1°; C5-C6-C7-C8 -179°; C7-C8-C9-O10 0°; C8-C9-O11-H21 -180° | 0.0
- 2: C1-O2-C3-C4 0°; C5-C6-C7-C8 1°; C7-C8-C9-O10 0°; C8-C9-O11-H21 -180° | 1.0
- 3: C1-O2-C3-C4 1°; C5-C6-C7-C8 -179°; C7-C8-C9-O10 180°; C8-C9-O11-H21 180° | 1.7
- 4: C1-O2-C3-C4 -180°; C5-C6-C7-C8 178°; C7-C8-C9-O10 -179°; C8-C9-O11-H21 -180° | 2.5